**Calculated reaction energies (gas phase, 298.15 K, ±0.7 kcal/mol)**

{"reaction": "Cc1cc(C(N)=O)oc1Cc1ccccc1 + O[N+](=O)[O-] → Cc1cc(C(N)=O)oc1Cc1ccc([N+](=O)[O-])cc1 + O", "type": "nitration of the aromatic ring with nitric acid", "reaction_enthalpy_kcal_per_mol": -30.2, "delta_g_kcal_per_mol": -28.7}
{"reaction": "Cc1cc(C(N)=O)oc1Cc1ccccc1 + ClCl → Cc1c(Cc2ccccc2)oc(C(N)=O)c1Cl + Cl", "type": "chlorination of the aromatic ring", "reaction_enthalpy_kcal_per_mol": -25.7, "delta_g_kcal_per_mol": -25.1}
{"reaction": "Cc1cc(C(N)=O)oc1Cc1ccccc1 + O[N+](=O)[O-] → Cc1cc(C(N)=O)oc1Cc1cccc([N+](=O)[O-])c1 + O", "type": "nitration of the aromatic ring with nitric acid", "reaction_enthalpy_kcal_per_mol": -30.4, "delta_g_kcal_per_mol": -28.7}
{"reaction": "Cc1cc(C(N)=O)oc1Cc1ccccc1 + C → Cc1cc(C(N)=O)oc1C + Cc1ccccc1", "type": "exchange of groups with methane", "reaction_enthalpy_kcal_per_mol": 2.2, "delta_g_kcal_per_mol": -1.8}
{"reaction": "OCc1c[nH]c2cc(C3CC3)ccc12 → O=Cc1c[nH]c2cc(C3CC3)ccc12 + [H][H]", "type": "loss of hydrogen from the alcohol", "reaction_enthalpy_kcal_per_mol": 11.9, "delta_g_kcal_per_mol": 3.8}
{"reaction": "OCc1c[nH]c2cc(C3CC3)ccc12 + ClCl → OCc1c[nH]c2cc(C3CC3)c(Cl)cc12 + Cl", "type": "chlorination of the aromatic ring", "reaction_enthalpy_kcal_per_mol": -28.9, "delta_g_kcal_per_mol": -28.5}
{"reaction": "OCc1c[nH]c2cc(C3CC3)ccc12 + ClCl → OCc1c[nH]c2cc(C3CC3)cc(Cl)c12 + Cl", "type": "chlorination of the aromatic ring", "reaction_enthalpy_kcal_per_mol": -29.5, "delta_g_kcal_per_mol": -28.6}
{"reaction": "OCc1c[nH]c2cc(C3CC3)ccc12 + ClCl → OCc1c[nH]c2cc(C3(Cl)CC3)ccc12 + Cl", "type": "chlorination of a saturated carbon", "reaction_enthalpy_kcal_per_mol": -28.8, "delta_g_kcal_per_mol": -28.2}
{"reaction": "C=CC(CC#N)NC=CCl + [H][H] → C=CC(CC#N)NCCCl", "type": "hydrogenation of the C=C bond", "reaction_enthalpy_kcal_per_mol": -25.0, "delta_g_kcal_per_mol": -16.0}
{"reaction": "C=CC(CC#N)NC=CCl + Cl → C=CC(CC#N)NCC(Cl)Cl", "type": "addition of hydrogen chloride to the C=C bond", "reaction_enthalpy_kcal_per_mol": -7.1, "delta_g_kcal_per_mol": 3.6}
{"reaction": "C=CC(CC#N)NC=CCl + Cl → CC(Cl)C(CC#N)NC=CCl", "type": "addition of hydrogen chloride to the C=C bond", "reaction_enthalpy_kcal_per_mol": -17.7, "delta_g_kcal_per_mol": -6.9}
{"reaction": "C=CC(CC#N)NC=CCl + O → C=CC(CC(N)=O)NC=CCl", "type": "addition of water to the C≡N bond", "reaction_enthalpy_kcal_per_mol": -18.5, "delta_g_kcal_per_mol": -6.9}
{"reaction": "C=NC(=O)Cc1ccc(Cl)cc1 + O[N+](=O)[O-] → C=NC(=O)Cc1ccc(Cl)c([N+](=O)[O-])c1 + O", "type": "nitration of the aromatic ring with nitric acid", "reaction_enthalpy_kcal_per_mol": -22.6, "delta_g_kcal_per_mol": -21.1}
{"reaction": "C=NC(=O)Cc1ccc(Cl)cc1 + [H][H] → CNC(=O)Cc1ccc(Cl)cc1", "type": "hydrogenation of the C=N bond", "reaction_enthalpy_kcal_per_mol": -37.6, "delta_g_kcal_per_mol": -29.4}
{"reaction": "C=NC(=O)Cc1ccc(Cl)cc1 + ClCl → C=NC(=O)Cc1ccc(Cl)cc1Cl + Cl", "type": "chlorination of the aromatic ring", "reaction_enthalpy_kcal_per_mol": -29.3, "delta_g_kcal_per_mol": -28.2}
{"reaction": "C=NC(=O)Cc1ccc(Cl)cc1 + C → C=NC=O + CCc1ccc(Cl)cc1", "type": "exchange of groups with methane", "reaction_enthalpy_kcal_per_mol": 11.4, "delta_g_kcal_per_mol": 9.1}
{"reaction": "C#CCN=CCS(C)(=O)=O + [H][H] → C#CCNCCS(C)(=O)=O", "type": "hydrogenation of the C=N bond", "reaction_enthalpy_kcal_per_mol": -22.2, "delta_g_kcal_per_mol": -13.1}
{"reaction": "C#CCN=CCS(C)(=O)=O + [H][H] → C=CCN=CCS(C)(=O)=O", "type": "hydrogenation of the C#C bond to C=C", "reaction_enthalpy_kcal_per_mol": -42.5, "delta_g_kcal_per_mol": -33.7}
{"reaction": "C#CCN=CCS(C)(=O)=O + ClCl → C#CCN=CCS(=O)(=O)CCl + Cl", "type": "chlorination of a saturated carbon", "reaction_enthalpy_kcal_per_mol": -21.9, "delta_g_kcal_per_mol": -21.3}
{"reaction": "C#CCN=CCS(C)(=O)=O + C → C#CCN=C + CCS(C)(=O)=O", "type": "exchange of groups with methane", "reaction_enthalpy_kcal_per_mol": 7.8, "delta_g_kcal_per_mol": 5.5}
{"reaction": "CC(=C[Si](C)(C)C)P(C)C + ClCl → CC(=C[Si](C)(C)C)P(C)CCl + Cl", "type": "chlorination of a saturated carbon", "reaction_enthalpy_kcal_per_mol": -26.4, "delta_g_kcal_per_mol": -25.6}
{"reaction": "CC(=C[Si](C)(C)C)P(C)C + C=CC=C → CP(C)C1(C)CC=CCC1[Si](C)(C)C", "type": "Diels-Alder reaction with 1,3-butadiene", "reaction_enthalpy_kcal_per_mol": -32.7, "delta_g_kcal_per_mol": -15.9}
{"reaction": "CC(=C[Si](C)(C)C)P(C)C + BrBr → CP(C)C(C)(Br)C(Br)[Si](C)(C)C", "type": "addition of bromine to the C=C bond", "reaction_enthalpy_kcal_per_mol": -26.6, "delta_g_kcal_per_mol": -13.8}
{"reaction": "CC(=C[Si](C)(C)C)P(C)C + Br → CC(C(Br)[Si](C)(C)C)P(C)C", "type": "addition of hydrogen bromide to the C=C bond", "reaction_enthalpy_kcal_per_mol": -14.7, "delta_g_kcal_per_mol": -3.5}